Conformers, computed (isolated molecules, atoms numbered as in the SMILES, hydrogens last, machine-learned potential, ±0.4 kJ/mol)

N#C[C@H]1CC[C@H](N)C[C@@H]1NC(N)=O

{"conformer": "1", "shape": "C5-C6-N7-H20 170°; C8-C9-N10-C11 168°; C9-N10-C11-N12 171°; N10-C11-N12-H26 165°; C2 on C3 axial; N7 on C6 axial; N10 on C9 axial; hydrogen bond N10-H···N7 2.08 Å", "relative_energy_kj_per_mol": 0.0}
{"conformer": "2", "shape": "C5-C6-N7-H20 171°; C8-C9-N10-C11 165°; C9-N10-C11-N12 176°; N10-C11-N12-H26 -23°; C2 on C3 axial; N7 on C6 axial; N10 on C9 axial; hydrogen bond N10-H···N7 2.08 Å", "relative_energy_kj_per_mol": 2.9}
{"conformer": "3", "shape": "C5-C6-N7-H20 173°; C8-C9-N10-C11 171°; C9-N10-C11-N12 -21°; N10-C11-N12-H26 -166°; C2 on C3 axial; N7 on C6 axial; N10 on C9 axial; hydrogen bond N10-H···N7 2.11 Å", "relative_energy_kj_per_mol": 11.9}
{"conformer": "4", "shape": "C5-C6-N7-H20 -61°; C8-C9-N10-C11 -67°; C9-N10-C11-N12 -171°; N10-C11-N12-H26 -29°; C2 on C3 equatorial; N7 on C6 equatorial; N10 on C9 equatorial", "relative_energy_kj_per_mol": 13.7}
{"conformer": "5", "shape": "C5-C6-N7-H20 62°; C8-C9-N10-C11 78°; C9-N10-C11-N12 -172°; N10-C11-N12-H26 -34°; C2 on C3 equatorial; N7 on C6 equatorial; N10 on C9 equatorial", "relative_energy_kj_per_mol": 14.9}

N#C[C@H]1CC[C@@H](N)C[C@H]1NC(N)=O

{"conformer": "1", "shape": "C5-C6-N7-H20 -180°; C8-C9-N10-C11 -165°; C9-N10-C11-N12 -169°; N10-C11-N12-H26 -167°; C2 on C3 axial; N7 on C6 equatorial; N10 on C9 equatorial", "relative_energy_kj_per_mol": 0.0}
{"conformer": "2", "shape": "C5-C6-N7-H20 -60°; C8-C9-N10-C11 -165°; C9-N10-C11-N12 -169°; N10-C11-N12-H26 -28°; C2 on C3 axial; N7 on C6 equatorial; N10 on C9 equatorial", "relative_energy_kj_per_mol": 0.0}
{"conformer": "3", "shape": "C5-C6-N7-H20 57°; C8-C9-N10-C11 -160°; C9-N10-C11-N12 176°; N10-C11-N12-H26 167°; C2 on C3 axial; N7 on C6 equatorial; N10 on C9 equatorial", "relative_energy_kj_per_mol": 2.0}
{"conformer": "4", "shape": "C5-C6-N7-H20 -179°; C8-C9-N10-C11 -82°; C9-N10-C11-N12 172°; N10-C11-N12-H26 -21°; C2 on C3 axial; N7 on C6 equatorial; N10 on C9 equatorial", "relative_energy_kj_per_mol": 6.0}
{"conformer": "5", "shape": "C5-C6-N7-H20 60°; C8-C9-N10-C11 -169°; C9-N10-C11-N12 24°; N10-C11-N12-H26 167°; C2 on C3 axial; N7 on C6 equatorial; N10 on C9 equatorial", "relative_energy_kj_per_mol": 16.3}

N#C[C@H]1CC[C@@H](N)C[C@@H]1NC(N)=O

{"conformer": "1", "shape": "C5-C6-N7-H20 -69°; C8-C9-N10-C11 75°; C9-N10-C11-N12 168°; N10-C11-N12-H26 167°; C2 on C3 equatorial; N7 on C6 axial; N10 on C9 equatorial", "relative_energy_kj_per_mol": 0.0}
{"conformer": "2", "shape": "C5-C6-N7-H20 -60°; C8-C9-N10-C11 167°; C9-N10-C11-N12 174°; N10-C11-N12-H26 32°; C2 on C3 axial; N7 on C6 equatorial; N10 on C9 axial", "relative_energy_kj_per_mol": 2.2}
{"conformer": "3", "shape": "C5-C6-N7-H20 -179°; C8-C9-N10-C11 79°; C9-N10-C11-N12 170°; N10-C11-N12-H26 167°; C2 on C3 axial; N7 on C6 equatorial; N10 on C9 axial", "relative_energy_kj_per_mol": 9.6}
{"conformer": "4", "shape": "C5-C6-N7-H20 57°; C8-C9-N10-C11 88°; C9-N10-C11-N12 0°; N10-C11-N12-H26 -33°; C2 on C3 axial; N7 on C6 equatorial; N10 on C9 axial", "relative_energy_kj_per_mol": 15.7}
{"conformer": "5", "shape": "C5-C6-N7-H20 -168°; C8-C9-N10-C11 -58°; C9-N10-C11-N12 173°; N10-C11-N12-H26 31°", "relative_energy_kj_per_mol": 18.7}

CN(CCO)C(F)(F)[C@]1(CO)C[C@H](B(O)O)[C@H](NO)c2[nH]cnc21

{"conformer": "1", "shape": "C1-N2-C3-C4 -74°; N2-C3-C4-O5 64°; C3-C4-O5-H32 65°; C1-N2-C6-F7 58°; N2-C6-C9-C10 -48°", "relative_energy_kj_per_mol": 0.0}
{"conformer": "2", "shape": "C1-N2-C3-C4 -88°; N2-C3-C4-O5 178°; C3-C4-O5-H32 -61°; C1-N2-C6-F7 30°; N2-C6-C9-C10 60°; hydrogen bond O11-H···N23 2.03 Å", "relative_energy_kj_per_mol": 10.5}
{"conformer": "3", "shape": "C1-N2-C3-C4 -82°; N2-C3-C4-O5 173°; C3-C4-O5-H32 173°; C1-N2-C6-F7 41°; N2-C6-C9-C10 -174°", "relative_energy_kj_per_mol": 20.9}
{"conformer": "4", "shape": "C1-N2-C3-C4 79°; N2-C3-C4-O5 -175°; C3-C4-O5-H32 62°; C1-N2-C6-F7 104°; N2-C6-C9-C10 -47°", "relative_energy_kj_per_mol": 23.9}
{"conformer": "5", "shape": "C1-N2-C3-C4 -74°; N2-C3-C4-O5 176°; C3-C4-O5-H32 67°; C1-N2-C6-F7 43°; N2-C6-C9-C10 63°", "relative_energy_kj_per_mol": 31.7}